A distorted molecule, calculated positions (Å) and forces (eV/Å, ±0.009). Atoms in the order of the SMILES, hydrogens last

**O=C(/C=C/C1CC1)OCS**

Energy above the relaxed shape: 3.971 eV

| atom | x (Å) | y (Å) | z (Å) | Fx (eV/Å) | Fy (eV/Å) | Fz (eV/Å) |
| --- | --- | --- | --- | --- | --- | --- |
| O1 | -1.126 | -2.077 | 0.218 | -0.072 | -0.402 | -2.153 |
| C2 | -0.207 | -1.467 | -0.302 | 1.858 | -3.732 | 3.515 |
| C3 | 0.106 | -0.164 | 0.022 | -1.861 | 5.765 | 1.396 |
| C4 | -0.922 | 0.507 | 0.675 | 6.474 | 5.515 | -1.571 |
| C5 | -0.826 | 2.159 | 0.976 | 7.021 | -6.674 | -4.751 |
| C6 | 0.511 | 2.772 | 1.252 | -1.069 | -2.168 | -3.963 |
| C7 | -0.252 | 2.939 | -0.194 | -1.021 | 4.069 | 2.971 |
| O8 | 1.029 | -2.040 | -0.572 | 0.638 | 1.642 | -0.643 |
| C9 | 1.078 | -3.385 | -0.781 | -4.049 | 0.056 | -0.045 |
| S10 | 0.142 | -3.709 | -2.249 | 3.756 | -1.345 | -3.505 |
| H11 | 1.111 | 0.328 | -0.150 | -1.571 | -0.837 | -0.110 |
| H12 | -1.800 | 0.242 | 1.012 | -4.214 | -2.510 | 1.060 |
| H13 | -1.635 | 2.499 | 1.307 | -6.317 | 2.744 | 3.127 |
| H14 | 1.329 | 2.097 | 1.027 | 0.131 | 0.137 | 0.912 |
| H15 | 0.583 | 3.525 | 1.951 | 0.402 | 1.614 | 0.963 |
| H16 | 0.120 | 2.641 | -1.177 | 0.001 | -0.399 | 0.793 |
| H17 | -0.760 | 4.015 | -0.141 | 1.155 | -2.349 | -0.807 |
| H18 | 0.512 | -3.832 | -0.008 | -0.006 | -1.023 | 1.184 |
| H19 | 2.013 | -3.783 | -0.942 | 2.118 | -0.388 | -0.119 |
| H20 | -1.066 | -3.659 | -2.013 | -3.374 | 0.287 | 1.745 |